## Calculated conformers (gas phase, atoms numbered as in the SMILES, hydrogens last, ±0.1 kcal/mol)

### CS[C@H]1C[C@H]1/C=C/c1cccs1

conformer: shape | energy above the lowest (kcal/mol)
1: C1-S2-C3-C4 -144°; C4-C5-C6-C7 -144°; C6-C7-C8-C9 -179° | 0.00
2: C1-S2-C3-C4 -144°; C4-C5-C6-C7 -144°; C6-C7-C8-C9 1° | 1.07
3: C1-S2-C3-C4 -143°; C4-C5-C6-C7 10°; C6-C7-C8-C9 177° | 1.40
4: C1-S2-C3-C4 76°; C4-C5-C6-C7 -29°; C6-C7-C8-C9 179° | 2.69

### CS[C@H]1C[C@H]1/C=C\c1cccs1

1: C1-S2-C3-C4 -148°; C4-C5-C6-C7 179°; C6-C7-C8-C9 175° | 0.00
2: C1-S2-C3-C4 -146°; C4-C5-C6-C7 -177°; C6-C7-C8-C9 -23° | 0.70
3: C1-S2-C3-C4 -147°; C4-C5-C6-C7 -170°; C6-C7-C8-C9 -29° | 0.71
4: C1-S2-C3-C4 79°; C4-C5-C6-C7 -175°; C6-C7-C8-C9 -28° | 2.00
5: C1-S2-C3-C4 71°; C4-C5-C6-C7 -123°; C6-C7-C8-C9 30° | 2.19

### CS[C@H]1C[C@@H]1/C=C/c1cccs1

1: C1-S2-C3-C4 -145°; C4-C5-C6-C7 147°; C6-C7-C8-C9 179° | 0.00
2: C1-S2-C3-C4 -145°; C4-C5-C6-C7 15°; C6-C7-C8-C9 -177° | 1.02
3: C1-S2-C3-C4 74°; C4-C5-C6-C7 21°; C6-C7-C8-C9 -177° | 1.33
4: C1-S2-C3-C4 -144°; C4-C5-C6-C7 -94°; C6-C7-C8-C9 178° | 1.44
5: C1-S2-C3-C4 -146°; C4-C5-C6-C7 16°; C6-C7-C8-C9 8° | 2.19

### COC(=O)c1nc(C(C)(C)C)co1

1: C1-O2-C3-O4 0°; O2-C3-C5-N6 0°; N6-C7-C8-C9 -180° | 0.00
2: C1-O2-C3-O4 0°; O2-C3-C5-N6 -180°; N6-C7-C8-C9 180° | 0.57
3: C1-O2-C3-O4 -171°; O2-C3-C5-N6 19°; N6-C7-C8-C9 -179° | 6.86

### CC(=O)O[C@H]1O[C@@H]1C(N)=O

1: C1-C2-O4-C5 -179°; C2-O4-C5-O6 96°; O6-C7-C8-N9 -8°; C7-C8-N9-H16 176° | 0.00
2: C1-C2-O4-C5 -179°; C2-O4-C5-O6 -134°; O6-C7-C8-N9 -178°; C7-C8-N9-H16 168° | 4.48
3: C1-C2-O4-C5 -179°; C2-O4-C5-O6 -135°; O6-C7-C8-N9 -172°; C7-C8-N9-H16 21° | 4.48

17
CC(=O)O[C@H]1O[C@@H]1C(N)=O conformer 1, 0.00 kcal/mol
C 2.268 0.842 -2.416
C 1.087 0.122 -1.850
O 0.423 -0.711 -2.399
O 0.842 0.542 -0.571
C -0.230 -0.086 0.049
O 0.100 -1.181 0.865
C -0.312 0.054 1.495
C -1.645 0.052 2.185
N -2.375 -1.068 1.980
O -2.009 1.016 2.828
H 3.147 0.606 -1.821
H 2.107 1.915 -2.358
H 2.418 0.534 -3.444
H -1.102 -0.209 -0.577
H 0.469 0.603 2.002
H -3.250 -1.158 2.462
H -1.938 -1.873 1.570

17
CC(=O)O[C@H]1O[C@@H]1C(N)=O conformer 2, 4.48 kcal/mol
C 1.469 -1.720 -2.146
C 0.978 -0.850 -1.033
O 1.187 -1.016 0.141
O 0.241 0.180 -1.521
C -0.243 1.077 -0.560
O -1.579 1.424 -0.705
C -1.216 0.625 0.423
C -1.225 1.276 1.779
N -0.815 0.422 2.760
O -1.556 2.424 1.963
H 2.066 -1.127 -2.835
H 0.620 -2.114 -2.701
H 2.061 -2.530 -1.736
H 0.442 1.888 -0.352
H -1.536 -0.408 0.370
H -0.621 0.835 3.655
H -0.274 -0.385 2.497

17
CC(=O)O[C@H]1O[C@@H]1C(N)=O conformer 3, 4.48 kcal/mol
C 2.331 -2.038 -0.097
C 1.357 -0.914 0.055
O 1.015 -0.408 1.093
O 0.884 -0.521 -1.155
C -0.018 0.551 -1.115
O -1.148 0.398 -1.908
C -1.317 0.369 -0.489
C -1.974 1.545 0.180
N -1.898 1.456 1.539
O -2.503 2.450 -0.422
H 1.846 -2.875 -0.595
H 3.160 -1.718 -0.724
H 2.692 -2.337 0.880
H 0.469 1.517 -1.156
H -1.538 -0.609 -0.080
H -1.191 0.862 1.940
H -2.166 2.274 2.056

### NCCOC(=O)c1cccc(C(F)(F)F)c1

1: H17-N1-C2-C3 178°; N1-C2-C3-O4 65°; C2-C3-O4-C5 180°; C3-O4-C5-O6 0°; O4-C5-C7-C8 -179° | 0.00
2: H17-N1-C2-C3 61°; N1-C2-C3-O4 63°; C2-C3-O4-C5 -177°; C3-O4-C5-O6 0°; O4-C5-C7-C8 -178° | 0.20
3: H17-N1-C2-C3 -64°; N1-C2-C3-O4 65°; C2-C3-O4-C5 180°; C3-O4-C5-O6 0°; O4-C5-C7-C8 1° | 0.38
4: H17-N1-C2-C3 -62°; N1-C2-C3-O4 -63°; C2-C3-O4-C5 177°; C3-O4-C5-O6 0°; O4-C5-C7-C8 -3° | 0.43
5: H17-N1-C2-C3 -179°; N1-C2-C3-O4 -63°; C2-C3-O4-C5 -85°; C3-O4-C5-O6 -1°; O4-C5-C7-C8 4° | 0.43